Electron affinities of radicals, calculated (gas phase, 298.15 K, ±2 kJ/mol)

radical: anion, electron affinity (kJ/mol)
- C#CC1CCC[N]C1: C#CC1CCC[N-]C1, 101.5
- C#CC1CCOC1C[O]: C#CC1CCOC1C[O-], 216.1
- C#CC1CCOC[C]1S(N)(=O)=O: C#CC1CCOC[C-]1S(N)(=O)=O, 226.0
- [C]#CC1CCCNC1: [C-]#CC1CCCNC1, 283.8
- [C]#CC1CCCOCC1: [C-]#CC1CCCOCC1, 287.0
- [C]#CC1CCCSC1: [C-]#CC1CCCSC1, 298.4
- [C]#CC1CCCOC1C=C: [C-]#CC1CCCOC1C=C, 302.3
- [C]#CC1CCSC1N: [C-]#CC1CCSC1N, 316.8
- [C]#CC1CCOC1CO: [C-]#CC1CCOC1CO, 327.8
- C#CC1CCOCC1S([NH])(=O)=O: C#CC1CCOCC1S([NH-])(=O)=O, 336.1
- [C]#CC1CCOCC1S(N)(=O)=O: [C-]#CC1CCOCC1S(N)(=O)=O, 371.7